Distorted molecules, calculated positions (Å) and forces (kcal/mol/Å, ±0.2). Atoms in the order of the SMILES, hydrogens last

# O=C(O)/C=C/C=N/c1ccncc1

Energy above the relaxed shape: 134.2 kcal/mol

| atom | x (Å) | y (Å) | z (Å) | Fx (kcal/mol/Å) | Fy (kcal/mol/Å) | Fz (kcal/mol/Å) |
| --- | --- | --- | --- | --- | --- | --- |
| O1 | -4.234 | 2.409 | -0.177 | -41.1 | 277.8 | 64.0 |
| C2 | -4.216 | 1.368 | -0.500 | 71.3 | -326.2 | -41.6 |
| O3 | -5.290 | 0.521 | -0.961 | 83.4 | 14.1 | 16.8 |
| C4 | -2.882 | 0.529 | -0.287 | -13.9 | -45.1 | -64.8 |
| C5 | -1.655 | 1.132 | 0.019 | -57.5 | -295.8 | -93.2 |
| C6 | -0.504 | 0.235 | -0.165 | 70.0 | 37.9 | 81.9 |
| N7 | 0.683 | 0.707 | 0.365 | -230.3 | 55.8 | -35.8 |
| C8 | 1.666 | -0.059 | 0.364 | 216.4 | -73.7 | -118.4 |
| C9 | 2.571 | -0.013 | -0.833 | -19.3 | -70.9 | 99.4 |
| C10 | 3.653 | -0.927 | -0.767 | 26.8 | 65.8 | -45.4 |
| N11 | 4.002 | -1.534 | 0.278 | 11.5 | -67.7 | 122.9 |
| C12 | 3.178 | -1.505 | 1.503 | 197.5 | -114.9 | -70.3 |
| C13 | 2.143 | -0.826 | 1.432 | -205.0 | 110.1 | 52.0 |
| H14 | -5.905 | 1.202 | -0.949 | -68.1 | 34.2 | -8.4 |
| H15 | -3.018 | -0.592 | -0.808 | 18.7 | 67.7 | 42.6 |
| H16 | -1.763 | 2.014 | 0.201 | 5.9 | 234.1 | 56.2 |
| H17 | -0.611 | -0.898 | -0.357 | 0.3 | 46.4 | -3.7 |
| H18 | 2.469 | 0.385 | -1.760 | -27.8 | 43.8 | -49.3 |
| H19 | 4.514 | -0.873 | -1.556 | -46.2 | -7.8 | 19.9 |
| H20 | 3.546 | -2.183 | 2.329 | -12.7 | 27.6 | -25.4 |
| H21 | 1.397 | -0.692 | 2.248 | 20.0 | -13.5 | 0.5 |

# N#C[C@@H](NCF)C(=O)O

Energy above the relaxed shape: 10.2 kcal/mol

| atom | x (Å) | y (Å) | z (Å) | Fx (kcal/mol/Å) | Fy (kcal/mol/Å) | Fz (kcal/mol/Å) |
| --- | --- | --- | --- | --- | --- | --- |
| N1 | 1.940 | 0.811 | -1.884 | -72.8 | -41.9 | 87.6 |
| C2 | 1.231 | 0.380 | -1.003 | 117.3 | 60.8 | -133.1 |
| C3 | 0.446 | -0.095 | 0.041 | -69.4 | -1.4 | 56.8 |
| N4 | -0.962 | 0.237 | -0.229 | -2.1 | 12.9 | 2.1 |
| C5 | -1.329 | 1.593 | 0.024 | 6.0 | -17.5 | -8.8 |
| F6 | -1.137 | 1.945 | 1.349 | 1.1 | 4.1 | 8.2 |
| C7 | 0.505 | -1.563 | 0.265 | 9.0 | -75.8 | -8.8 |
| O8 | -0.414 | -2.343 | 0.443 | 13.9 | 38.2 | 0.6 |
| O9 | 1.781 | -2.010 | 0.206 | -3.8 | 53.9 | -4.6 |
| H10 | 0.785 | 0.318 | 1.013 | 1.1 | 3.1 | -8.0 |
| H11 | -1.590 | -0.421 | 0.218 | 5.6 | -0.9 | 0.3 |
| H12 | -0.743 | 2.266 | -0.585 | 7.4 | 3.5 | -1.4 |
| H13 | -2.370 | 1.723 | -0.215 | -9.3 | -0.7 | 1.1 |
| H14 | 1.799 | -2.914 | 0.440 | -4.1 | -38.4 | 7.9 |